## Isomers (calculated, isolated molecules, 298.15 K, ±0.2 kcal/mol)

### C8H11Br

| isomer | relative enthalpy (kcal/mol) |
| --- | --- |
| Br/C(=C\C1CC1)C1CC1 | 0.0 |
| Br/C(=C/C1CC1)C1CC1 | 1.6 |

### C9H14O2S

| isomer | relative enthalpy (kcal/mol) |
| --- | --- |
| CC(=O)C/C=C(/C1CC1)[S@](C)=O | 0.0 |
| CC(=O)C/C=C(\C1CC1)[S@](C)=O | 0.2 |

### C12H25N3O2

| isomer | relative enthalpy (kcal/mol) |
| --- | --- |
| CC(C)(C)[C@H]1N[C@@H](NO)N[C@H]2[C@H](CO)CC[C@H]21 | 0.0 |
| CC(C)(C)[C@H]1N[C@H](NO)N[C@H]2[C@H](CO)CC[C@H]21 | 0.3 |
| CC(C)(C)[C@H]1N[C@H](NO)N[C@H]2[C@H](CO)CC[C@@H]21 | 1.2 |
| CC(C)(C)[C@H]1N[C@H](NO)N[C@H]2[C@@H](CO)CC[C@@H]21 | 1.5 |

### C11H9ClF2

| isomer | relative enthalpy (kcal/mol) |
| --- | --- |
| FC(F)/C=C/C=C/c1ccc(Cl)cc1 | 0.0 |
| FC(F)/C=C\C=C\c1ccc(Cl)cc1 | 2.0 |
| FC(F)/C=C/C=C\c1ccc(Cl)cc1 | 2.4 |
| FC(F)/C=C\C=C/c1ccc(Cl)cc1 | 4.6 |